Bond lengths and angles, calculated (isolated molecules, atoms numbered as in the SMILES, hydrogens last):

**C=C[C@@H](C[C@H](C=C)[Si](C)(C)C)C1CC1**

bond,length (Å)
C1=C2,1.332
C2-C3,1.499
C3-C4,1.535
C4-C5,1.535
C5-C6,1.496
C6=C7,1.335
C5-Si8,1.893
Si8-C9,1.871
Si8-C10,1.867
Si8-C11,1.870
C3-C12,1.511
C12-C13,1.501
C13-C14,1.507
C14-C12,1.499

angle,value (degrees)
C1-C2-C3,124.8
C2-C3-C4,111.0
C2-C3-C12,110.8
C4-C3-C12,110.5
C3-C4-C5,113.6
C4-C5-C6,111.2
C4-C5-Si8,112.2
C6-C5-Si8,110.0
C5-C6-C7,125.7
C5-Si8-C9,109.1
C5-Si8-C10,108.9
C5-Si8-C11,109.7
C9-Si8-C10,109.5
C9-Si8-C11,109.7

**C=C[C@H](C[C@H](C=C)C1CC1)[Si](C)(C)C**

bond,length (Å)
C1=C2,1.335
C2-C3,1.495
C3-C4,1.535
C4-C5,1.536
C5-C6,1.499
C6=C7,1.332
C5-C8,1.513
C8-C9,1.504
C9-C10,1.504
C3-Si11,1.895
Si11-C12,1.871
Si11-C13,1.867
Si11-C14,1.869
C10-C8,1.500

angle,value (degrees)
C1-C2-C3,125.9
C2-C3-C4,111.4
C2-C3-Si11,109.6
C4-C3-Si11,111.9
C3-C4-C5,114.3
C4-C5-C6,110.0
C4-C5-C8,111.6
C6-C5-C8,110.2
C5-C6-C7,124.7
C5-C8-C9,120.1
C5-C8-C10,119.1
C9-C8-C10,60.1
C8-C9-C10,59.8
C9-C10-C8,60.1